Geometry and vibrations (computed, isolated molecules, Å, at the energy minimum)

**CCSc1ccc(C(F)F)cn1, C8H9F2NS**

Vibrational wavenumbers, cm⁻¹: 21, 50, 72, 106, 143, 189, 226, 258, 294, 321, 395, 409, 456, 479, 504, 586, 642, 690, 722, 756, 770, 830, 884, 965, 994, 996, 1038, 1065, 1087, 1110, 1115, 1139, 1173, 1267, 1270, 1290, 1305, 1320, 1375, 1406, 1412, 1420, 1458, 1496, 1510, 1511, 1599, 1648, 3043, 3070, 3088, 3116, 3129, 3146, 3191, 3196, 3212
Zero-point energy: 4.337 eV
Entropy at 298.15 K (vibrations below 60 cm^-1 counted as 60): 452.5 J/(mol K)
Rotational constants (GHz): 2.036, 0.381, 0.335

21
CCSc1ccc(C(F)F)cn1
H -2.2059 -2.6579 2.2155
C -0.5041 -0.7502 -0.4043
C 1.1778 2.8618 -1.7941
F 2.0479 2.6591 -2.8182
C -0.1198 -0.6806 -1.7519
C 0.6051 1.5571 -1.3343
C 0.1971 1.3882 -0.0215
H 0.5470 -1.3202 2.3905
H -1.8974 -0.9311 2.0019
C 0.4360 0.4909 -2.2192
F 1.8642 3.4596 -0.7864
H 0.4291 3.5732 -2.1421
H 0.2400 -3.0472 2.6178
H -0.2595 -1.5338 -2.4000
H 0.7519 0.5811 -3.2485
S -1.2322 -2.2503 0.1472
H 0.3203 2.1872 0.6969
C -1.4625 -1.9230 1.9082
H -0.3984 -1.8723 3.7750
C -0.1869 -2.0513 2.7204
N -0.3496 0.2596 0.4467

**BrN1C=CNC=C1, C4H5BrN2**

Vibrational wavenumbers, cm⁻¹: 75, 137, 153, 352, 400, 531, 576, 678, 684, 787, 824, 943, 955, 968, 1024, 1072, 1090, 1217, 1245, 1316, 1405, 1472, 1500, 1591, 1647, 3217, 3219, 3242, 3243, 3663
Zero-point energy: 2.432 eV
Entropy at 298.15 K (vibrations below 60 cm^-1 counted as 60): 353.2 J/(mol K)
Rotational constants (GHz): 4.069, 1.017, 0.940

12
BrN1C=CNC=C1
H -1.6215 -1.5748 -0.6795
Br 1.3548 2.5477 -1.0387
C 1.3218 -0.3072 -0.0835
C -0.3279 0.9696 0.8948
H -0.5982 1.8212 1.4995
C -1.2889 0.1285 0.4290
H 0.6502 -2.0730 -1.1084
C 0.3955 -1.1752 -0.5697
H -2.3354 0.2382 0.6614
H 2.3723 -0.4778 -0.2619
N 1.0040 0.8343 0.6040
N -0.9268 -0.9316 -0.3471